# Conformers (calculated, isolated molecules, atoms numbered as in the SMILES, hydrogens last, machine-learned potential, ±0.4 kJ/mol)

## C#C/C=N/OC(=O)C[S@@](C)=O

{"conformer": "1", "shape": "C3-N4-O5-C6 -163°; N4-O5-C6-O7 1°; O5-C6-C8-S9 -92°; C6-C8-S9-C10 -63°", "delta_e_kj_per_mol": 0.0}
{"conformer": "2", "shape": "C3-N4-O5-C6 177°; N4-O5-C6-O7 1°; O5-C6-C8-S9 95°; C6-C8-S9-C10 74°", "delta_e_kj_per_mol": 0.7}
{"conformer": "3", "shape": "C3-N4-O5-C6 -180°; N4-O5-C6-O7 1°; O5-C6-C8-S9 101°; C6-C8-S9-C10 76°", "delta_e_kj_per_mol": 0.7}
{"conformer": "4", "shape": "C3-N4-O5-C6 -178°; N4-O5-C6-O7 178°; O5-C6-C8-S9 79°; C6-C8-S9-C10 70°", "delta_e_kj_per_mol": 0.8}
{"conformer": "5", "shape": "C3-N4-O5-C6 180°; N4-O5-C6-O7 -179°; O5-C6-C8-S9 175°; C6-C8-S9-C10 71°", "delta_e_kj_per_mol": 1.8}

## C#C/C=N\OC(=O)C[S@@](C)=O

{"conformer": "1", "shape": "C3-N4-O5-C6 -177°; N4-O5-C6-O7 3°; O5-C6-C8-S9 99°; C6-C8-S9-C10 74°", "delta_e_kj_per_mol": 0.0}
{"conformer": "2", "shape": "C3-N4-O5-C6 -173°; N4-O5-C6-O7 0°; O5-C6-C8-S9 -96°; C6-C8-S9-C10 -65°", "delta_e_kj_per_mol": 0.9}
{"conformer": "3", "shape": "C3-N4-O5-C6 -177°; N4-O5-C6-O7 -3°; O5-C6-C8-S9 -97°; C6-C8-S9-C10 -64°", "delta_e_kj_per_mol": 0.9}
{"conformer": "4", "shape": "C3-N4-O5-C6 -178°; N4-O5-C6-O7 179°; O5-C6-C8-S9 78°; C6-C8-S9-C10 69°", "delta_e_kj_per_mol": 1.9}

## CS[C@@]1(C#N)CCCCCO1

{"conformer": "1", "shape": "C1-S2-C3-C4 62°", "delta_e_kj_per_mol": 0.0}
{"conformer": "2", "shape": "C1-S2-C3-C4 61°", "delta_e_kj_per_mol": 3.0}
{"conformer": "3", "shape": "C1-S2-C3-C4 56°", "delta_e_kj_per_mol": 6.6}
{"conformer": "4", "shape": "C1-S2-C3-C4 60°", "delta_e_kj_per_mol": 7.2}
{"conformer": "5", "shape": "C1-S2-C3-C4 -56°", "delta_e_kj_per_mol": 12.9}

## Nc1ccc(CC#CS)cc1

{"conformer": "1", "shape": "H12-N1-C2-C3 -28°; C4-C5-C6-C7 91°", "delta_e_kj_per_mol": 0.0}
{"conformer": "2", "shape": "H12-N1-C2-C3 156°; C4-C5-C6-C7 -89°", "delta_e_kj_per_mol": 0.1}
{"conformer": "3", "shape": "H12-N1-C2-C3 -156°; C4-C5-C6-C7 89°", "delta_e_kj_per_mol": 0.2}

## CSC/C(O)=C/c1cccs1

{"conformer": "1", "shape": "C1-S2-C3-C4 61°; S2-C3-C4-O5 48°; C3-C4-O5-H17 -20°; C4-C6-C7-C8 -180°", "delta_e_kj_per_mol": 0.0}
{"conformer": "2", "shape": "C1-S2-C3-C4 61°; S2-C3-C4-O5 48°; C3-C4-O5-H17 -19°; C4-C6-C7-C8 4°", "delta_e_kj_per_mol": 1.9}
{"conformer": "3", "shape": "C1-S2-C3-C4 67°; S2-C3-C4-O5 72°; C3-C4-O5-H17 -170°; C4-C6-C7-C8 39°", "delta_e_kj_per_mol": 11.8}
{"conformer": "4", "shape": "C1-S2-C3-C4 70°; S2-C3-C4-O5 73°; C3-C4-O5-H17 176°; C4-C6-C7-C8 -41°", "delta_e_kj_per_mol": 11.8}
{"conformer": "5", "shape": "C1-S2-C3-C4 -81°; S2-C3-C4-O5 71°; C3-C4-O5-H17 175°; C4-C6-C7-C8 -41°", "delta_e_kj_per_mol": 13.6}

## C=C(CO/C=C/C(F)(F)F)[S@@](C)=O

{"conformer": "1", "shape": "C1-C2-C3-O4 124°; C2-C3-O4-C5 179°; C3-O4-C5-C6 1°; C5-C6-C7-F8 -122°; C1-C2-S11-C12 -105°", "delta_e_kj_per_mol": 0.0}
{"conformer": "2", "shape": "C1-C2-C3-O4 130°; C2-C3-O4-C5 -76°; C3-O4-C5-C6 2°; C5-C6-C7-F8 -1°; C1-C2-S11-C12 -111°", "delta_e_kj_per_mol": 1.7}
{"conformer": "3", "shape": "C1-C2-C3-O4 -104°; C2-C3-O4-C5 180°; C3-O4-C5-C6 2°; C5-C6-C7-F8 121°; C1-C2-S11-C12 108°", "delta_e_kj_per_mol": 1.8}
{"conformer": "4", "shape": "C1-C2-C3-O4 -146°; C2-C3-O4-C5 74°; C3-O4-C5-C6 -1°; C5-C6-C7-F8 -120°; C1-C2-S11-C12 -120°", "delta_e_kj_per_mol": 2.3}
{"conformer": "5", "shape": "C1-C2-C3-O4 -137°; C2-C3-O4-C5 -177°; C3-O4-C5-C6 -1°; C5-C6-C7-F8 2°; C1-C2-S11-C12 -122°", "delta_e_kj_per_mol": 2.6}